**Calculated vibrations (isolated molecules, harmonic)**

COc1ccc(C[C@@H](O)SC)cc1, C10H14O2S

Vibrational wavenumbers, cm⁻¹: 37, 46, 63, 91, 108, 148, 168, 184, 225, 260, 292, 338, 361, 384, 416, 427, 448, 516, 526, 621, 646, 682, 727, 745, 787, 826, 837, 862, 905, 955, 978, 980, 990, 994, 1032, 1082, 1089, 1129, 1183, 1196, 1202, 1214, 1235, 1256, 1264, 1291, 1336, 1352, 1357, 1371, 1426, 1455, 1475, 1480, 1481, 1494, 1507, 1518, 1556, 1628, 1664, 3022, 3049, 3049, 3078, 3090, 3103, 3139, 3156, 3158, 3175, 3177, 3206, 3220, 3774
Zero-point energy: 140.4 kcal/mol
Entropy at 298.15 K (vibrations below 60 cm^-1 counted as 60): 491.5 J/(mol K)
Rotational constants (GHz): 1.477, 0.340, 0.313

COc1ccc(C[C@@H](O)[N+](=O)[O-])cc1, C9H11NO4

Vibrational wavenumbers, cm⁻¹: 36, 49, 61, 92, 103, 166, 198, 251, 262, 279, 340, 369, 382, 422, 427, 475, 525, 526, 583, 645, 667, 720, 729, 810, 830, 837, 862, 883, 946, 961, 981, 988, 1032, 1081, 1128, 1163, 1183, 1199, 1213, 1218, 1235, 1289, 1294, 1323, 1339, 1358, 1384, 1404, 1437, 1458, 1481, 1482, 1508, 1518, 1557, 1620, 1628, 1665, 3024, 3067, 3094, 3123, 3143, 3161, 3174, 3176, 3208, 3224, 3771
Zero-point energy: 124.0 kcal/mol
Entropy at 298.15 K (vibrations below 60 cm^-1 counted as 60): 477.9 J/(mol K)
Rotational constants (GHz): 1.425, 0.389, 0.353